Bond lengths and angles (computed, gas phase, atoms numbered as in the SMILES, hydrogens last)

**C=C(C)[C@@H]1C(=O)N[C@@H]1C(=C)C**

| bond | length (Å) |
| --- | --- |
| C1=C2 | 1.336 |
| C2-C3 | 1.500 |
| C2-C4 | 1.499 |
| C4-C5 | 1.542 |
| C5=O6 | 1.202 |
| C5-N7 | 1.369 |
| N7-C8 | 1.461 |
| C8-C9 | 1.497 |
| C9=C10 | 1.333 |
| C9-C11 | 1.499 |
| C8-C4 | 1.579 |

| angle | value (degrees) |
| --- | --- |
| C1-C2-C3 | 122.3 |
| C1-C2-C4 | 120.0 |
| C3-C2-C4 | 117.6 |
| C2-C4-C5 | 116.8 |
| C2-C4-C8 | 120.0 |
| C5-C4-C8 | 84.7 |
| C4-C5-O6 | 135.3 |
| C4-C5-N7 | 92.0 |
| O6-C5-N7 | 132.6 |
| C5-N7-C8 | 95.9 |
| N7-C8-C9 | 117.4 |
| N7-C8-C4 | 87.2 |
| C9-C8-C4 | 119.6 |
| C8-C9-C10 | 122.3 |

**C=C(C)[C@@H]1NC(=O)[C@@H]1C(C)(C)C**

| bond | length (Å) |
| --- | --- |
| C1=C2 | 1.333 |
| C2-C3 | 1.501 |
| C2-C4 | 1.499 |
| C4-N5 | 1.464 |
| N5-C6 | 1.371 |
| C6=O7 | 1.204 |
| C6-C8 | 1.538 |
| C8-C9 | 1.536 |
| C9-C10 | 1.529 |
| C9-C11 | 1.526 |
| C9-C12 | 1.532 |
| C8-C4 | 1.581 |

| angle | value (degrees) |
| --- | --- |
| C1-C2-C3 | 122.6 |
| C1-C2-C4 | 122.5 |
| C3-C2-C4 | 114.8 |
| C2-C4-N5 | 117.1 |
| C2-C4-C8 | 124.0 |
| N5-C4-C8 | 87.0 |
| C4-N5-C6 | 95.4 |
| N5-C6-O7 | 132.2 |
| N5-C6-C8 | 92.1 |
| O7-C6-C8 | 135.7 |
| C6-C8-C9 | 115.0 |
| C6-C8-C4 | 84.5 |
| C9-C8-C4 | 125.0 |
| C8-C9-C10 | 112.4 |

**C=C(C)[C@@H]1NC(=O)[C@@H]1CCO**

| bond | length (Å) |
| --- | --- |
| C1=C2 | 1.333 |
| C2-C3 | 1.499 |
| C2-C4 | 1.498 |
| C4-N5 | 1.460 |
| N5-C6 | 1.358 |
| C6=O7 | 1.209 |
| C6-C8 | 1.536 |
| C8-C9 | 1.517 |
| C9-C10 | 1.526 |
| C10-O11 | 1.409 |
| C8-C4 | 1.574 |

| angle | value (degrees) |
| --- | --- |
| C1-C2-C3 | 123.0 |
| C1-C2-C4 | 122.5 |
| C3-C2-C4 | 114.6 |
| C2-C4-N5 | 116.8 |
| C2-C4-C8 | 117.9 |
| N5-C4-C8 | 86.9 |
| C4-N5-C6 | 96.1 |
| N5-C6-O7 | 132.6 |
| N5-C6-C8 | 92.2 |
| O7-C6-C8 | 135.2 |
| C6-C8-C9 | 117.5 |
| C6-C8-C4 | 84.8 |
| C9-C8-C4 | 119.9 |
| C8-C9-C10 | 112.5 |

**C=C(C)[C@@H]1NC(=O)[C@H]1CCO**

| bond | length (Å) |
| --- | --- |
| C1=C2 | 1.333 |
| C2-C3 | 1.499 |
| C2-C4 | 1.496 |
| C4-N5 | 1.462 |
| N5-C6 | 1.360 |
| C6=O7 | 1.209 |
| C6-C8 | 1.536 |
| C8-C9 | 1.517 |
| C9-C10 | 1.525 |
| C10-O11 | 1.408 |
| C8-C4 | 1.564 |

| angle | value (degrees) |
| --- | --- |
| C1-C2-C3 | 123.2 |
| C1-C2-C4 | 122.5 |
| C3-C2-C4 | 114.2 |
| C2-C4-N5 | 117.2 |
| C2-C4-C8 | 116.4 |
| N5-C4-C8 | 87.2 |
| C4-N5-C6 | 95.7 |
| N5-C6-O7 | 132.7 |
| N5-C6-C8 | 92.1 |
| O7-C6-C8 | 135.2 |
| C6-C8-C9 | 117.4 |
| C6-C8-C4 | 84.9 |
| C9-C8-C4 | 118.6 |
| C8-C9-C10 | 113.0 |